Calculated vibrations of C=NC(=O)Cc1cccs1, C7H7NOS (isolated molecules, harmonic)

Harmonic vibrations (cm^-1): 18, 42, 48, 93, 236, 261, 305, 388, 479, 525, 556, 584, 651, 712, 732, 762, 812, 826, 858, 874, 917, 958, 1060, 1075, 1095, 1122, 1188, 1222, 1252, 1295, 1307, 1396, 1468, 1481, 1512, 1580, 1706, 1773, 3062, 3070, 3133, 3182, 3210, 3225, 3256
Zero-point energy: 79.1 kcal/mol
Entropy at 298.15 K (vibrations below 60 cm^-1 counted as 60): 412.7 J/(mol K)
Rotational constants (GHz): 2.149, 0.836, 0.767